Reaction enthalpies from bond strengths (calculated, isolated molecules, 298.15 K, bond dissociation enthalpies in kcal/mol, ±0.6 kcal/mol)

CC(=O)Oc1cccc([N+](=O)[O-])n1 + N → CC(N)=O + O=[N+]([O-])c1cccc(O)n1: ΔH -8.0 kcal/mol
  broken: C-O in CC(=O)Oc1cccc([N+](=O)[O-])n1 82.2, N-H in N 107.2
  formed: C-N in CC(N)=O 98.0, O-H in O=[N+]([O-])c1cccc(O)n1 99.4